Reaction energies (calculated, gas phase, 298.15 K, machine-learned potential, ±4 kJ/mol):

reaction                                                                                                        reaction enthalpy (kJ/mol)  ΔG (kJ/mol)  log10 K
NC(CCc1ccccc1)C[N+](=O)[O-] + chlorine, ClCl -> NC(CCc1cccc(Cl)c1)C[N+](=O)[O-] + hydrogen chloride, Cl         -127.4                      -125.5       22.0
NC(CCc1ccccc1)C[N+](=O)[O-] + chlorine, ClCl -> NC(Cl)(CCc1ccccc1)C[N+](=O)[O-] + hydrogen chloride, Cl         -143.1                      -137.9       24.2
NC(CCc1ccccc1)C[N+](=O)[O-] + methane, C -> CC(N)C[N+](=O)[O-] + ethylbenzene, CCc1ccccc1                       14.3                        1.9          -0.3
NC(CCc1ccccc1)C[N+](=O)[O-] + nitric acid, O[N+](=O)[O-] -> NC(CCc1ccccc1[N+](=O)[O-])C[N+](=O)[O-] + water, O  -119.2                      -113.0       19.8
NC(CCc1ccccc1)C[N+](=O)[O-] + 3 hydrogen, [H][H] -> NCC(N)CCc1ccccc1 + 2 water, O                               -434.2                      -421.8       73.9
NC(CCc1ccccc1)C[N+](=O)[O-] + chlorine, ClCl -> NC(CCc1ccc(Cl)cc1)C[N+](=O)[O-] + hydrogen chloride, Cl         -126.3                      -125.1       21.9
NC(CCc1ccccc1)C[N+](=O)[O-] + chlorine, ClCl -> NC(CCc1ccccc1)C(Cl)[N+](=O)[O-] + hydrogen chloride, Cl         -111.7                      -108.0       18.9
NC(CCc1ccccc1)C[N+](=O)[O-] + methane, C -> CC(N)CCc1ccccc1 + nitromethane, C[N+](=O)[O-]                       18.5                        4.6          -0.8